**Tautomeric equilibria, calculated (gas phase, 298.15 K, from a machine-learned potential, ±0.5 kcal/mol)**

tautomer A	tautomer B	ΔH (A to B) (kcal/mol)	ΔG (A to B) (kcal/mol)	B at equilibrium (%)
CC(=O)NCC(=N)OCS(C)(=O)=O	CC(O)=NCC(=N)OCS(C)(=O)=O	12.2	11.7	<1
CC(=O)NCC(=N)OCS(C)(=O)=O	C=C(O)NCC(=N)OCS(C)(=O)=O	24.8	25.0	<1
C#CCC(=O)C=CCC(=O)OC	C#CCC(=O)CC=CC(=O)OC	0.1	0.2	42
C#CCC(=O)C=CCC(=O)OC	C#CCC(O)=CC=CC(=O)OC	3.5	3.8	<1
C#CCC(=O)C=CCC(=O)OC	C#CC=C(O)C=CC=C(O)OC	20.6	21.4	<1
C#CCC(=O)C=CCC(=O)OC	C#CC=C(O)C=CCC(=O)OC	1.0	1.4	9
O=C1OCC1C(F)F	OC1=C(C(F)F)CO1	30.1	29.3	<1